**Bond strengths of O=C1CC(CO)CN1O (computed, isolated molecules, 298.15 K, ±0.5 kcal/mol)**

bond: radicals formed, bond dissociation enthalpy (kcal/mol)
- N-O: O=C1CC(CO)C[N]1 + hydroxyl radical ([OH]), 69.6
- O-H: [O]N1CC(CO)CC1=O + hydrogen atom ([H]), 79.8
- C-C: O=C1C[CH]CN1O + [CH2]O, 85.9
- C-H: O=C1CC(CO)[CH]N1O + hydrogen atom ([H]), 93.6
- C-H: O=C1[CH]C(CO)CN1O + hydrogen atom ([H]), 94.6
- C-O: [CH2]C1CC(=O)N(O)C1 + hydroxyl radical ([OH]), 94.7
- C-H: O=C1CC([CH]O)CN1O + hydrogen atom ([H]), 95.1
- C-H: O=C1C[C](CO)CN1O + hydrogen atom ([H]), 98.6
- O-H: [O]CC1CC(=O)N(O)C1 + hydrogen atom ([H]), 105.3